Bond strengths, calculated (gas phase, 298.15 K, ±0.5 kcal/mol)

NCc1ncccc1N:

bond: radicals formed | bond dissociation enthalpy (kcal/mol)
C-N: [NH2] + [CH2]c1ncccc1N | 76.6
C-H: N[CH]c1ncccc1N + [H] | 79.4
N-H: [NH]c1cccnc1CN + [H] | 93.3
C-C: [CH2]N + Nc1[c]nccc1 | 94.0
N-H: [NH]Cc1ncccc1N + [H] | 101.1
C-N: NCc1[c]cccn1 + [NH2] | 106.8
C-H: NCc1n[c]ccc1N + [H] | 108.4
C-H: NCc1ncc[c]c1N + [H] | 112.4
C-H: NCc1nc[c]cc1N + [H] | 112.8

FC(F)(F)OC1C=C1:

C-O: F[C](F)F + [O]C1C=C1 | 95.3
C-H: FC(F)(F)O[C]1C=C1 + [H] | 103.9
C-O: [O]C(F)(F)F + [CH]1C=C1 | 104.4
C-H: FC(F)(F)OC1[C]=C1 + [H] | 110.7
C-F: [F] + F[C](F)OC1C=C1 | 128.2

NC1CC2SCC2S1:

C-N: [NH2] + [CH]1CC2SCC2S1 | 82.0
C-H: N[C]1CC2SCC2S1 + [H] | 91.6
C-H: NC1CC2S[CH]C2S1 + [H] | 92.4
C-H: NC1CC2SC[C]2S1 + [H] | 94.2
C-H: NC1C[C]2SCC2S1 + [H] | 94.7
C-H: NC1[CH]C2SCC2S1 + [H] | 97.4
N-H: [NH]C1CC2SCC2S1 + [H] | 101.2

Oc1ncn[nH]1:

O-H: [O]c1ncn[nH]1 + [H] | 86.1
N-H: OC1=NC=N[N]1 + [H] | 100.4
C-H: Oc1n[c]n[nH]1 + [H] | 118.7
C-O: [OH] + [c]1ncn[nH]1 | 120.7

C=CCOC=CCC#N:

C-O: [CH2]C=C + N#CCC=C[O] | 48.9
C-H: C=CCOC=C[CH]C#N + [H] | 79.6
C-H: C=C[CH]OC=CCC#N + [H] | 82.1
C-C: [CH]=COCC=C + [CH2]C#N | 94.3
C-C: [CH]=C + [CH2]OC=CCC#N | 98.5
C-O: C=CC[O] + [CH]=CCC#N | 101.3
C-C: [CH2]C=COCC=C + [C]#N | 104.4
C-H: C=CCO[C]=CCC#N + [H] | 108.8
C-H: C=[C]COC=CCC#N + [H] | 108.9
C-H: [CH]=CCOC=CCC#N + [H] | 111.5
C-H: C=CCOC=[C]CC#N + [H] | 111.9

CC(=O)NC(F)Cl:

C-Cl: CC(=O)N[CH]F + [Cl] | 83.0
C-C: [CH3] + O=[C]NC(F)Cl | 90.2
C-N: C[C]=O + [NH]C(F)Cl | 96.2
C-H: [CH2]C(=O)NC(F)Cl + [H] | 98.5
C-N: CC([NH])=O + F[CH]Cl | 98.7
C-H: CC(=O)N[C](F)Cl + [H] | 99.5
N-H: CC(=O)[N]C(F)Cl + [H] | 109.4
C-F: CC(=O)N[CH]Cl + [F] | 110.0